**Computed geometry (isolated molecules, Å, at the energy minimum)**

29
C15H12Cl2
H 1.993 2.725 -2.331
C -0.854 1.964 -0.648
C 3.053 -2.240 1.540
Cl -3.633 -0.685 0.786
H -4.284 2.241 -0.221
C 2.639 -1.083 0.893
H -2.520 -0.081 -1.198
C 0.881 0.309 -0.220
H -4.286 0.056 -1.332
H 3.348 -0.280 0.746
C 0.033 2.668 -1.467
C -3.344 1.743 -0.423
C -3.421 0.288 -0.719
Cl 2.638 -4.701 2.573
H 0.117 -3.934 1.525
C 2.135 -3.257 1.762
C 0.417 -1.969 0.700
H -0.609 -1.880 0.369
H 4.072 -2.350 1.881
C 0.816 -3.131 1.347
H 2.734 0.633 -1.261
H -0.291 3.582 -1.945
C -2.219 2.473 -0.435
C 1.318 2.186 -1.681
C 1.319 -0.928 0.462
C 1.739 1.011 -1.070
H -1.067 0.296 0.679
C -0.410 0.801 -0.017
H -2.312 3.543 -0.293
SMILES: ClC/C=C\c1cccc(-c2ccc(Cl)cc2)c1

26
C13H11ClO
H -0.209 -0.993 0.241
C -0.940 -1.037 4.356
C 0.304 2.778 -0.391
C -0.055 0.064 0.079
C -0.575 0.543 2.490
C 0.860 -1.621 -4.150
H -0.172 -1.636 4.839
H 1.126 0.609 -4.078
H 1.111 -1.903 -5.157
H 0.746 2.223 -2.410
H -0.177 3.042 1.686
H -1.128 -0.142 4.941
C -0.593 -0.712 2.950
C 0.865 -0.310 -3.584
O 0.235 -1.761 -2.012
C -0.045 2.332 0.880
H 0.319 -3.517 -3.099
H 0.439 3.834 -0.573
C 0.478 -0.447 -2.284
C 0.297 0.503 -1.195
C -0.223 0.970 1.131
H -0.827 1.345 3.177
C 0.472 -2.456 -3.156
H -0.347 -1.550 2.309
C 0.477 1.873 -1.424
Cl -2.438 -2.031 4.432
SMILES: ClC/C=C/c1cccc(-c2ccco2)c1

26
C13H11ClO
O -2.264 -1.531 1.840
C -2.092 -1.965 3.117
C 1.301 1.784 -1.941
C 0.129 1.005 -1.513
C -1.138 -0.842 1.497
H -0.494 -1.774 4.576
H 3.337 2.227 -2.022
C -2.054 0.097 -2.020
H 0.825 0.645 0.482
H 1.088 2.635 -2.578
C -0.940 0.831 -2.400
H -2.872 -0.038 -2.714
H -2.998 -1.035 -0.455
H 2.365 -0.430 -0.820
C -0.888 -1.570 3.597
Cl 3.520 0.822 0.805
H 4.016 -0.012 -1.322
H 0.710 -0.376 2.557
C -2.130 -0.465 -0.750
C -1.084 -0.280 0.156
H -2.904 -2.532 3.532
H -0.888 1.267 -3.389
C 0.034 0.462 -0.233
C 3.096 0.369 -0.891
C -0.262 -0.837 2.542
C 2.587 1.540 -1.652
SMILES: ClC/C=C\c1cccc(-c2ccco2)c1

26
C12H13Cl
H 3.344 -2.747 1.386
C 0.047 -0.429 0.804
H 0.653 -2.261 2.813
C 1.415 -2.114 2.058
H -3.032 1.783 0.006
C -0.018 2.374 -2.657
H -0.943 -0.819 2.681
C -0.712 1.198 -3.270
C -0.042 0.268 -0.401
C -0.996 -0.308 1.730
C -2.170 1.165 0.225
H 0.927 2.206 -2.162
C 1.235 -1.254 1.049
Cl 3.531 -2.444 3.715
H 2.456 -3.973 2.313
H 0.774 0.176 -1.109
H -2.894 0.580 2.156
H 2.033 -1.149 0.320
H -2.149 2.389 -2.095
H -0.115 3.332 -3.144
C -2.093 0.484 1.437
C -1.246 1.803 -1.995
H -0.240 0.230 -3.187
C 2.657 -2.911 2.211
C -1.144 1.067 -0.711
H -1.280 1.354 -4.174
SMILES: ClC/C=C/c1cccc(C2CC2)c1